Computed dissociation curves of C[P@@H]CCl and trimethylamine, CN(C)C, Cl···C (isolated molecules, molecules kept rigid in the shapes that they have in contact, zero with the same shapes far apart, from a machine-learned potential, ±0.1 kcal/mol)

| distance (Å) | interaction energy (kcal/mol) |
| --- | --- |
| 3.42 | -2.8 |
| 3.62 | -4.7 |
| 3.82 | -5.1 |
| 4.02 | -4.9 |
| 4.22 | -4.3 |
| 4.52 | -3.4 |
| 4.82 | -2.5 |
| 5.32 | -1.5 |
| 5.82 | -0.9 |
| 6.82 | -0.4 |
| 7.82 | -0.2 |
| 9.82 | -0.1 |